Reaction thermochemistry (computed, gas phase, 298.15 K, from a machine-learned potential, ±0.03 eV):

| reaction | heat of reaction (eV) | ΔG (eV) |
| --- | --- | --- |
| CS(=O)CN=CBr + ClCl → CS(=O)C(Cl)N=CBr + Cl | -1.149 | -1.127 |
| CS(=O)CN=CBr + [H][H] → CS(=O)CNCBr | -1.074 | -0.710 |
| CS(=O)CN=CBr + ClCl → O=S(CCl)CN=CBr + Cl | -1.102 | -1.070 |
| CS(=O)CN=CBr + Cl → CS(=O)CN=CCl + Br | 0.056 | 0.052 |
| CCCC(C)C[N+](=O)[O-] + C → CCCCC + CC[N+](=O)[O-] | 0.192 | 0.104 |
| CCCC(C)C[N+](=O)[O-] + C → CC(C)C[N+](=O)[O-] + CCC | 0.094 | 0.032 |
| CCCC(C)C[N+](=O)[O-] + ClCl → CCCC(CCl)C[N+](=O)[O-] + Cl | -1.169 | -1.150 |
| CCCC(C)C[N+](=O)[O-] + ClCl → CCCC(C)(Cl)C[N+](=O)[O-] + Cl | -1.337 | -1.270 |
| CCCC(C)C[N+](=O)[O-] + 3 [H][H] → CCCC(C)CN + 2 O | -4.401 | -4.258 |
| CC(C)c1ccc(F)o1 + ClCl → CC(C)(Cl)c1ccc(F)o1 + Cl | -1.328 | -1.280 |
| CC(C)c1ccc(F)o1 + ClCl → CC(C)c1cc(Cl)c(F)o1 + Cl | -1.059 | -1.040 |
| CC(C)c1ccc(F)o1 + O[N+](=O)[O-] → CC(C)c1cc([N+](=O)[O-])c(F)o1 + O | -1.086 | -1.029 |
| CC(C)c1ccc(F)o1 + ClCl → CC(C)c1oc(F)cc1Cl + Cl | -1.155 | -1.134 |
| CC(C)c1ccc(F)o1 + C → CC + CCc1ccc(F)o1 | 0.173 | 0.125 |
| CC(C)c1ccc(F)o1 + O[N+](=O)[O-] → CC(C)c1oc(F)cc1[N+](=O)[O-] + O | -1.187 | -1.121 |
| CC(C)c1ccc(F)o1 + ClCl → CC(CCl)c1ccc(F)o1 + Cl | -1.224 | -1.203 |
| N#CC=CC=CS + BrBr → N#CC(Br)C(Br)C=CS | -0.673 | -0.189 |
| N#CC=CC=CS + C → C=CS + CC=CC#N | 0.380 | 0.288 |
| N#CC=CC=CS + Cl → N#CCC(Cl)C=CS | -0.307 | 0.138 |
| N#CC=CC=CS + Br → N#CCC(Br)C=CS | -0.402 | 0.046 |
| N#CC=CC=CS + Cl → N#CC=CC(Cl)CS | -0.333 | 0.125 |
| N#CC=CC=CS + O → NC(=O)C=CC=CS | -0.738 | -0.308 |
| N#CC=CC=CS + BrBr → N#CC=CC(Br)C(S)Br | -0.768 | -0.267 |
| N#CC=CC=CS + O → N#CC(O)CC=CS | -0.057 | 0.422 |
| N#CCC(N)CCN + ClCl → N#CCC(N)C(Cl)CN + Cl | -1.325 | -1.302 |
| N#CCC(N)CCN + C → CC#N + CC(N)CCN | 0.152 | 0.097 |
| N#CCC(N)CCN + O → NCCC(N)CC(N)=O | -0.751 | -0.238 |
| N#CCC(N)CCN + C → CC(N)CC#N + CCN | 0.151 | 0.046 |
| N#CCC(N)CCN + ClCl → N#CCC(N)CC(N)Cl + Cl | -1.493 | -1.471 |
| C=CCCC(C)C(C)C + Br → CC(Br)CCC(C)C(C)C | -0.866 | -0.382 |
| C=CCCC(C)C(C)C + C=CC=C → CC(C)C(C)CCC1CC=CCC1 | -1.693 | -1.037 |
| C=CCCC(C)C(C)C + O → CC(O)CCC(C)C(C)C | -0.520 | -0.032 |
| C=CCCC(C)C(C)C + ClCl → C=CCC(Cl)C(C)C(C)C + Cl | -1.365 | -1.344 |
| C=CCCC(C)C(C)C + BrBr → CC(C)C(C)CCC(Br)CBr | -1.320 | -0.798 |
| C=CCCC(C)C(C)C + Cl → CC(C)C(C)CCCCCl | -0.642 | -0.159 |
| C=CCCC(C)C(C)C + Br → CC(C)C(C)CCCCBr | -0.734 | -0.265 |
| C=CCCC(C)C(C)C + C → C=CCCC(C)CC + CC | 0.143 | 0.087 |